**Computed reaction enthalpies from bond strengths (isolated molecules, 298.15 K, bond dissociation enthalpies in kcal/mol, ±0.5 kcal/mol)**

CC(=O)c1cocc1N(C)C + Cl -> CC(=O)c1cocc1N(C)CCl + [H][H]: ΔH 10.0 kcal/mol
  broken: C-H in CC(=O)c1cocc1N(C)C 94.0, Cl-H in Cl 103.0
  formed: C-Cl in CC(=O)c1cocc1N(C)CCl 82.9, H-H in [H][H] 104.1